Enthalpies of isomers (computed, isolated molecules, 298.15 K)

C8H14O3S (±0.01 eV):

isomer                             relative enthalpy (eV)
CC[C@@H]1CC[C@@H](S(C)(=O)=O)C1=O  0.015
CC[C@@H]1CC[C@H](S(C)(=O)=O)C1=O   0.000

C9H10F2OS (±0.01 eV):

isomer                           relative enthalpy (eV)
C[S@@](=O)C[C@H](F)c1ccc(F)cc1   0.010
C[S@@](=O)C[C@@H](F)c1ccc(F)cc1  0.000

C11H14FNO (±0.01 eV):

isomer                 relative enthalpy (eV)
CO/C(CCF)=N\Cc1ccccc1  0.154
CO/C(CCF)=N/Cc1ccccc1  0.000

C14H8N6O2 (±0.04 eV):

isomer                                    relative enthalpy (eV)
O=C(Cc1cnc2nonc2n1)c1cccc2nnccc12         2.223
O=C(Nc1ccc2ncnnc2c1)c1noc2cnccc12         0.260
N#Cc1c(/C=N/c2nnc[nH]2)coc1C(=O)c1ccccn1  0.232
O=C(Oc1ccc2nnc3n[nH]nc3c2c1)c1ccccn1      0.000

C10H12ClNO2 (±0.03 eV):

isomer                         relative enthalpy (eV)
COc1ccc([C@@H](Cl)CC(N)=O)cc1  0.608
CC(=O)O[C@@H](Cl)CCc1ccncc1    0.552
NCC[C@@H](C(=O)O)c1ccc(Cl)cc1  0.288
NC[C@@H](CC(=O)O)c1ccc(Cl)cc1  0.249
Nc1ccc([C@@H](CCCl)C(=O)O)cc1  0.000

C10H13NO (±0.01 eV):

isomer                       relative enthalpy (eV)
C=CO[C@@H](/C=C\CC#N)C(=C)C  0.091
C=CO[C@@H](/C=C/CC#N)C(=C)C  0.000